Reaction energies, calculated (gas phase, 298.15 K, from a machine-learned potential, ±0.7 kcal/mol)

reaction	heat of reaction (kcal/mol)
NCc1cc(CO)c(N)o1 → NCc1cc(C=O)c(N)o1 + [H][H]	7.8
Nc1cc(C2CC2)oc1C1CC1 + [H][H] → CCCc1oc(C2CC2)cc1N	-36.0
Nc1cc(Cc2ccccc2)c(S)o1 + O[N+](=O)[O-] → Nc1cc(Cc2cccc([N+](=O)[O-])c2)c(S)o1 + O	-31.1
Nc1cc([N+](=O)[O-])c(N)o1 + ClCl → Nc1oc(N)c([N+](=O)[O-])c1Cl + Cl	-23.3
Nc1oc(CO)cc1O + ClCl → Nc1oc(CO)c(Cl)c1O + Cl	-24.6
O=C(O)c1cc(O)oc1Cc1ccccc1 + ClCl → O=C(O)c1cc(O)oc1C(Cl)c1ccccc1 + Cl	-26.5
O=C(O)c1cc([N+](=O)[O-])oc1Cl + CN → CNC(=O)c1cc([N+](=O)[O-])oc1Cl + O	-8.4
O=Cc1cc(Cc2ccccc2)c([N+](=O)[O-])o1 + OO → O=C(O)c1cc(Cc2ccccc2)c([N+](=O)[O-])o1 + O	-86.1